## Calculated vibrations of CSc1cc(C#N)ccc1CN, C9H10N2S (gas phase, harmonic)

Harmonic vibrations (cm^-1): 43, 77, 96, 109, 130, 168, 176, 228, 261, 309, 332, 367, 418, 443, 476, 520, 564, 615, 689, 715, 727, 771, 851, 873, 893, 919, 926, 977, 984, 996, 1080, 1106, 1143, 1176, 1217, 1227, 1290, 1314, 1355, 1375, 1393, 1418, 1473, 1486, 1492, 1515, 1596, 1642, 1659, 2281, 3048, 3059, 3107, 3143, 3150, 3180, 3203, 3210, 3498, 3585
Zero-point energy: 455.0 kJ/mol
Entropy at 298.15 K (vibrations below 60 cm^-1 counted as 60): 459.0 J/(mol K)
Rotational constants (GHz): 1.277, 0.554, 0.425